Enthalpies of homolysis, computed (isolated molecules, 298.15 K, ±0.4 kcal/mol)

CC(=O)CCCS(C)=O:

{"bond": "C-H", "radicals_formed": "[CH2]S(=O)CCCC(C)=O + hydrogen atom ([H])", "enthalpy_of_homolysis_kcal_per_mol": 101.2}
{"bond": "C-H", "radicals_formed": "CC(=O)CC[CH]S(C)=O + hydrogen atom ([H])", "enthalpy_of_homolysis_kcal_per_mol": 99.0}
{"bond": "C-H", "radicals_formed": "CC(=O)C[CH]CS(C)=O + hydrogen atom ([H])", "enthalpy_of_homolysis_kcal_per_mol": 97.8}
{"bond": "C-H", "radicals_formed": "[CH2]C(=O)CCCS(C)=O + hydrogen atom ([H])", "enthalpy_of_homolysis_kcal_per_mol": 97.6}
{"bond": "C-H", "radicals_formed": "CC(=O)[CH]CCS(C)=O + hydrogen atom ([H])", "enthalpy_of_homolysis_kcal_per_mol": 92.1}
{"bond": "C-C", "radicals_formed": "[CH2]CC(C)=O + [CH2]S(C)=O", "enthalpy_of_homolysis_kcal_per_mol": 91.5}
{"bond": "C-C", "radicals_formed": "methyl radical ([CH3]) + CS(=O)CCC[C]=O", "enthalpy_of_homolysis_kcal_per_mol": 86.1}
{"bond": "C-C", "radicals_formed": "acetyl radical (C[C]=O) + [CH2]CCS(C)=O", "enthalpy_of_homolysis_kcal_per_mol": 85.6}
{"bond": "C-C", "radicals_formed": "[CH2]C(C)=O + [CH2]CS(C)=O", "enthalpy_of_homolysis_kcal_per_mol": 84.5}
{"bond": "C-S", "radicals_formed": "[CH2]CCC(C)=O + C[S]=O", "enthalpy_of_homolysis_kcal_per_mol": 56.2}
{"bond": "C-S", "radicals_formed": "CC(=O)CCC[S]=O + methyl radical ([CH3])", "enthalpy_of_homolysis_kcal_per_mol": 55.8}

CC(=O)CCCc1ccccc1:

{"bond": "C-H", "radicals_formed": "CC(=O)CCCc1cc[c]cc1 + hydrogen atom ([H])", "enthalpy_of_homolysis_kcal_per_mol": 112.9}
{"bond": "C-H", "radicals_formed": "CC(=O)CCCc1c[c]ccc1 + hydrogen atom ([H])", "enthalpy_of_homolysis_kcal_per_mol": 112.4}
{"bond": "C-H", "radicals_formed": "CC(=O)CCCc1[c]cccc1 + hydrogen atom ([H])", "enthalpy_of_homolysis_kcal_per_mol": 112.4}
{"bond": "C-C", "radicals_formed": "[CH2]CCC(C)=O + phenyl radical ([c]1ccccc1)", "enthalpy_of_homolysis_kcal_per_mol": 103.7}
{"bond": "C-H", "radicals_formed": "CC(=O)C[CH]Cc1ccccc1 + hydrogen atom ([H])", "enthalpy_of_homolysis_kcal_per_mol": 99.2}
{"bond": "C-H", "radicals_formed": "[CH2]C(=O)CCCc1ccccc1 + hydrogen atom ([H])", "enthalpy_of_homolysis_kcal_per_mol": 96.5}
{"bond": "C-H", "radicals_formed": "CC(=O)[CH]CCc1ccccc1 + hydrogen atom ([H])", "enthalpy_of_homolysis_kcal_per_mol": 92.4}
{"bond": "C-H", "radicals_formed": "CC(=O)CC[CH]c1ccccc1 + hydrogen atom ([H])", "enthalpy_of_homolysis_kcal_per_mol": 89.1}
{"bond": "C-C", "radicals_formed": "[CH2]C(C)=O + [CH2]Cc1ccccc1", "enthalpy_of_homolysis_kcal_per_mol": 85.4}
{"bond": "C-C", "radicals_formed": "methyl radical ([CH3]) + O=[C]CCCc1ccccc1", "enthalpy_of_homolysis_kcal_per_mol": 84.8}
{"bond": "C-C", "radicals_formed": "acetyl radical (C[C]=O) + [CH2]CCc1ccccc1", "enthalpy_of_homolysis_kcal_per_mol": 84.7}
{"bond": "C-C", "radicals_formed": "[CH2]CC(C)=O + benzyl radical ([CH2]c1ccccc1)", "enthalpy_of_homolysis_kcal_per_mol": 78.2}

CC(=O)CCF:

{"bond": "C-F", "radicals_formed": "[CH2]CC(C)=O + fluorine atom ([F])", "enthalpy_of_homolysis_kcal_per_mol": 112.4}
{"bond": "C-H", "radicals_formed": "CC(=O)C[CH]F + hydrogen atom ([H])", "enthalpy_of_homolysis_kcal_per_mol": 99.9}
{"bond": "C-H", "radicals_formed": "[CH2]C(=O)CCF + hydrogen atom ([H])", "enthalpy_of_homolysis_kcal_per_mol": 96.4}
{"bond": "C-H", "radicals_formed": "CC(=O)[CH]CF + hydrogen atom ([H])", "enthalpy_of_homolysis_kcal_per_mol": 93.6}
{"bond": "C-C", "radicals_formed": "[CH2]C(C)=O + [CH2]F", "enthalpy_of_homolysis_kcal_per_mol": 86.0}
{"bond": "C-C", "radicals_formed": "methyl radical ([CH3]) + O=[C]CCF", "enthalpy_of_homolysis_kcal_per_mol": 85.4}
{"bond": "C-C", "radicals_formed": "acetyl radical (C[C]=O) + [CH2]CF", "enthalpy_of_homolysis_kcal_per_mol": 83.9}

CC(=O)CCO:

{"bond": "O-H", "radicals_formed": "CC(=O)CC[O] + hydrogen atom ([H])", "enthalpy_of_homolysis_kcal_per_mol": 107.7}
{"bond": "C-H", "radicals_formed": "[CH2]C(=O)CCO + hydrogen atom ([H])", "enthalpy_of_homolysis_kcal_per_mol": 96.4}
{"bond": "C-O", "radicals_formed": "[CH2]CC(C)=O + hydroxyl radical ([OH])", "enthalpy_of_homolysis_kcal_per_mol": 96.3}
{"bond": "C-H", "radicals_formed": "CC(=O)C[CH]O + hydrogen atom ([H])", "enthalpy_of_homolysis_kcal_per_mol": 94.6}
{"bond": "C-H", "radicals_formed": "CC(=O)[CH]CO + hydrogen atom ([H])", "enthalpy_of_homolysis_kcal_per_mol": 94.0}
{"bond": "C-C", "radicals_formed": "acetyl radical (C[C]=O) + [CH2]CO", "enthalpy_of_homolysis_kcal_per_mol": 86.1}
{"bond": "C-C", "radicals_formed": "methyl radical ([CH3]) + O=[C]CCO", "enthalpy_of_homolysis_kcal_per_mol": 85.7}
{"bond": "C-C", "radicals_formed": "[CH2]C(C)=O + [CH2]O", "enthalpy_of_homolysis_kcal_per_mol": 83.4}

CC(=O)CCOC(C)=O:

{"bond": "C-O", "radicals_formed": "CC(=O)CC[O] + acetyl radical (C[C]=O)", "enthalpy_of_homolysis_kcal_per_mol": 100.2}
{"bond": "C-H", "radicals_formed": "CC(=O)C[CH]OC(C)=O + hydrogen atom ([H])", "enthalpy_of_homolysis_kcal_per_mol": 98.7}
{"bond": "C-H", "radicals_formed": "[CH2]C(=O)OCCC(C)=O + hydrogen atom ([H])", "enthalpy_of_homolysis_kcal_per_mol": 98.5}
{"bond": "C-H", "radicals_formed": "[CH2]C(=O)CCOC(C)=O + hydrogen atom ([H])", "enthalpy_of_homolysis_kcal_per_mol": 96.4}
{"bond": "C-C", "radicals_formed": "CC(=O)CCO[C]=O + methyl radical ([CH3])", "enthalpy_of_homolysis_kcal_per_mol": 94.5}
{"bond": "C-H", "radicals_formed": "CC(=O)[CH]COC(C)=O + hydrogen atom ([H])", "enthalpy_of_homolysis_kcal_per_mol": 93.7}
{"bond": "C-O", "radicals_formed": "[CH2]CC(C)=O + CC([O])=O", "enthalpy_of_homolysis_kcal_per_mol": 88.8}
{"bond": "C-C", "radicals_formed": "methyl radical ([CH3]) + CC(=O)OCC[C]=O", "enthalpy_of_homolysis_kcal_per_mol": 85.2}
{"bond": "C-C", "radicals_formed": "acetyl radical (C[C]=O) + [CH2]COC(C)=O", "enthalpy_of_homolysis_kcal_per_mol": 84.4}
{"bond": "C-C", "radicals_formed": "[CH2]C(C)=O + [CH2]OC(C)=O", "enthalpy_of_homolysis_kcal_per_mol": 83.9}

CC(=O)CCS:

{"bond": "C-H", "radicals_formed": "[CH2]C(=O)CCS + hydrogen atom ([H])", "enthalpy_of_homolysis_kcal_per_mol": 96.5}
{"bond": "C-H", "radicals_formed": "CC(=O)C[CH]S + hydrogen atom ([H])", "enthalpy_of_homolysis_kcal_per_mol": 95.4}
{"bond": "C-H", "radicals_formed": "CC(=O)[CH]CS + hydrogen atom ([H])", "enthalpy_of_homolysis_kcal_per_mol": 91.7}
{"bond": "S-H", "radicals_formed": "CC(=O)CC[S] + hydrogen atom ([H])", "enthalpy_of_homolysis_kcal_per_mol": 87.9}
{"bond": "C-C", "radicals_formed": "methyl radical ([CH3]) + O=[C]CCS", "enthalpy_of_homolysis_kcal_per_mol": 85.6}
{"bond": "C-C", "radicals_formed": "acetyl radical (C[C]=O) + [CH2]CS", "enthalpy_of_homolysis_kcal_per_mol": 83.7}
{"bond": "C-C", "radicals_formed": "[CH2]C(C)=O + [CH2]S", "enthalpy_of_homolysis_kcal_per_mol": 78.9}
{"bond": "C-S", "radicals_formed": "[CH2]CC(C)=O + sulfanyl radical ([SH])", "enthalpy_of_homolysis_kcal_per_mol": 75.6}

CC(=O)CC[SiH3]:

{"bond": "C-H", "radicals_formed": "CC(=O)C[CH][SiH3] + hydrogen atom ([H])", "enthalpy_of_homolysis_kcal_per_mol": 97.9}
{"bond": "C-H", "radicals_formed": "[CH2]C(=O)CC[SiH3] + hydrogen atom ([H])", "enthalpy_of_homolysis_kcal_per_mol": 96.4}
{"bond": "Si-H", "radicals_formed": "CC(=O)CC[SiH2] + hydrogen atom ([H])", "enthalpy_of_homolysis_kcal_per_mol": 92.6}
{"bond": "C-H", "radicals_formed": "CC(=O)[CH]C[SiH3] + hydrogen atom ([H])", "enthalpy_of_homolysis_kcal_per_mol": 88.7}
{"bond": "C-Si", "radicals_formed": "[CH2]CC(C)=O + [SiH3]", "enthalpy_of_homolysis_kcal_per_mol": 85.7}
{"bond": "C-C", "radicals_formed": "methyl radical ([CH3]) + O=[C]CC[SiH3]", "enthalpy_of_homolysis_kcal_per_mol": 84.5}
{"bond": "C-C", "radicals_formed": "acetyl radical (C[C]=O) + [CH2]C[SiH3]", "enthalpy_of_homolysis_kcal_per_mol": 81.5}
{"bond": "C-C", "radicals_formed": "[CH2]C(C)=O + [CH2][SiH3]", "enthalpy_of_homolysis_kcal_per_mol": 81.3}

CC(=O)CCc1ccccc1:

{"bond": "C-H", "radicals_formed": "CC(=O)CCc1cc[c]cc1 + hydrogen atom ([H])", "enthalpy_of_homolysis_kcal_per_mol": 112.8}
{"bond": "C-H", "radicals_formed": "CC(=O)CCc1c[c]ccc1 + hydrogen atom ([H])", "enthalpy_of_homolysis_kcal_per_mol": 112.4}
{"bond": "C-H", "radicals_formed": "CC(=O)CCc1[c]cccc1 + hydrogen atom ([H])", "enthalpy_of_homolysis_kcal_per_mol": 112.2}
{"bond": "C-C", "radicals_formed": "[CH2]CC(C)=O + phenyl radical ([c]1ccccc1)", "enthalpy_of_homolysis_kcal_per_mol": 103.0}
{"bond": "C-H", "radicals_formed": "[CH2]C(=O)CCc1ccccc1 + hydrogen atom ([H])", "enthalpy_of_homolysis_kcal_per_mol": 96.5}
{"bond": "C-H", "radicals_formed": "CC(=O)[CH]Cc1ccccc1 + hydrogen atom ([H])", "enthalpy_of_homolysis_kcal_per_mol": 91.9}
{"bond": "C-H", "radicals_formed": "CC(=O)C[CH]c1ccccc1 + hydrogen atom ([H])", "enthalpy_of_homolysis_kcal_per_mol": 88.4}
{"bond": "C-C", "radicals_formed": "methyl radical ([CH3]) + O=[C]CCc1ccccc1", "enthalpy_of_homolysis_kcal_per_mol": 84.6}
{"bond": "C-C", "radicals_formed": "acetyl radical (C[C]=O) + [CH2]Cc1ccccc1", "enthalpy_of_homolysis_kcal_per_mol": 84.5}
{"bond": "C-C", "radicals_formed": "[CH2]C(C)=O + benzyl radical ([CH2]c1ccccc1)", "enthalpy_of_homolysis_kcal_per_mol": 72.4}